## Torsional energies, computed (isolated molecules, the rest relaxed at each angle, atoms numbered as in the SMILES, hydrogens last, machine-learned potential, ±0.4 kJ/mol)

### CC(=O)C1=CCCS1(=O)=O

| C1-C2-C4-C5 angle (degrees) | relative energy (kJ/mol) |
| --- | --- |
| 0 | 14.9 |
| 30 | 16.3 |
| 60 | 23.2 |
| 90 | 22.8 |
| 120 | 12.2 |
| 150 | 2.1 |
| 180 | 0.1 |
| 210 | 2.1 |
| 240 | 12.2 |
| 270 | 22.8 |
| 300 | 23.2 |
| 330 | 16.3 |

### CSCS

| C1-S2-C3-S4 angle (degrees) | relative energy (kJ/mol) |
| --- | --- |
| 0 | 19.8 |
| 30 | 9.8 |
| 60 | 0.0 |
| 90 | 6.1 |
| 120 | 13.8 |
| 150 | 9.6 |
| 180 | 6.5 |
| 210 | 9.6 |
| 240 | 13.8 |
| 270 | 6.1 |
| 300 | 0.0 |
| 330 | 9.8 |

### CSC1C=COC=C1

| C1-S2-C3-C4 angle (degrees) | relative energy (kJ/mol) |
| --- | --- |
| 0 | 23.3 |
| 30 | 10.9 |
| 60 | 0.0 |
| 90 | 9.3 |
| 120 | 15.0 |
| 150 | 12.3 |
| 180 | 13.0 |
| 210 | 12.3 |
| 240 | 15.0 |
| 270 | 9.3 |
| 300 | 0.0 |
| 330 | 10.9 |

### CC(=O)C1CCCCC1

| C1-C2-C4-C5 angle (degrees) | relative energy (kJ/mol) |
| --- | --- |
| 0 | 8.9 |
| 30 | 4.5 |
| 60 | 2.0 |
| 90 | 0.0 |
| 120 | 2.4 |
| 150 | 1.8 |
| 180 | 1.3 |
| 210 | 1.8 |
| 240 | 2.4 |
| 270 | 0.0 |
| 300 | 2.0 |
| 330 | 4.5 |